# Electron affinities of radicals (calculated, gas phase, 298.15 K, from a machine-learned potential, ±2 kJ/mol)

radical,anion,electron affinity (kJ/mol)
COC(=O)[C]1CCC(C(C)C)C1,COC(=O)[C-]1CCC(C(C)C)C1,131.1
NC[CH]C(=O)NCCc1ccccc1,NC[CH-]C(=O)NCCc1ccccc1,158.7
NCCC(=O)[N]CCc1ccccc1,NCCC(=O)[N-]CCc1ccccc1,283.1